Enthalpies of homolysis of CC(=O)OCOc1cccc(C=O)c1, calculated (gas phase, 298.15 K, machine-learned potential, ±0.6 kcal/mol)

bond  radicals formed                                   enthalpy of homolysis (kcal/mol)
C-H   CC(=O)OCOc1[c]c(C=O)ccc1 + [H] (hydrogen atom)    114.5
C-H   CC(=O)OCOc1cc[c]c(C=O)c1 + [H] (hydrogen atom)    114.4
C-H   CC(=O)OCOc1[c]ccc(C=O)c1 + [H] (hydrogen atom)    113.9
C-H   CC(=O)OCOc1c[c]cc(C=O)c1 + [H] (hydrogen atom)    113.2
C-O   CC(=O)OC[O] + O=Cc1c[c]ccc1                       100.4
C-H   CC(=O)O[CH]Oc1cccc(C=O)c1 + [H] (hydrogen atom)   100.0
C-C   CC(=O)OCOc1c[c]ccc1 + [CH]=O (formyl radical)     99.4
C-H   [CH2]C(=O)OCOc1cccc(C=O)c1 + [H] (hydrogen atom)  99.4
C-O   C[C]=O (acetyl radical) + [O]COc1cccc(C=O)c1      97.5
C-C   [CH3] (methyl radical) + O=[C]OCOc1cccc(C=O)c1    94.7
C-H   CC(=O)OCOc1cccc([C]=O)c1 + [H] (hydrogen atom)    91.2
C-O   CC([O])=O + [CH2]Oc1cccc(C=O)c1                   89.9
C-O   [CH2]OC(C)=O + [O]c1cccc(C=O)c1                   70.8